Enthalpies of isomers, computed (gas phase, 298.15 K)

**C5H8F3NO (±0.8 kJ/mol)**

| isomer | enthalpy above the lowest of these (kJ/mol) |
| --- | --- |
| NC/C=C/COC(F)(F)F | 0 |
| NC/C=C\COC(F)(F)F | 7 |

**C10H10F2O2 (±3 kJ/mol)**

| isomer | enthalpy above the lowest of these (kJ/mol) |
| --- | --- |
| O=C(O)C[C@@H](c1ccccc1)C(F)F | 0 |
| O=C(CC(F)F)OCc1ccccc1 | 46 |
| COC(=O)[C@@H](F)Cc1ccc(F)cc1 | 81 |
| COc1ccc(CC(=O)C(F)F)cc1 | 147 |
| O/C(=C\Oc1ccccc1)CC(F)F | 148 |
| FC(F)/C=C/OCOc1ccccc1 | 194 |

**C13H22O2 (±1 kJ/mol)**

| isomer | enthalpy above the lowest of these (kJ/mol) |
| --- | --- |
| C1CC[C@@]23CCOCC[C@@H]2OCC[C@H]3C1 | 0 |
| C1CC[C@@]23CCOCC[C@H]2OCC[C@H]3C1 | 0 |
| C1CC[C@@]23CCOCC[C@@H]2OCC[C@@H]3C1 | 5 |
| C1CC[C@@]23CCOCC[C@H]2OCC[C@@H]3C1 | 25 |